**Geometry and vibrations, computed (gas phase, Å, at the energy minimum)**

CS[C@H]1CCN(C(=O)O)C(=O)C1, C7H11NO3S:

Vibrational wavenumbers, cm⁻¹: 47, 61, 97, 119, 136, 166, 208, 249, 255, 277, 353, 410, 474, 488, 505, 610, 616, 642, 740, 759, 783, 798, 895, 913, 931, 944, 976, 980, 1029, 1054, 1105, 1149, 1184, 1198, 1230, 1248, 1282, 1298, 1324, 1358, 1362, 1374, 1389, 1450, 1469, 1478, 1489, 1496, 1524, 1536, 1696, 1850, 3025, 3042, 3046, 3050, 3059, 3108, 3122, 3134, 3142, 3149, 3207
Zero-point energy: 115.9 kcal/mol
Entropy at 298.15 K (vibrations below 60 cm^-1 counted as 60): 454.4 J/(mol K)
Rotational constants (GHz): 1.973, 0.429, 0.362

23
CS[C@H]1CCN(C(=O)O)C(=O)C1
H -0.44 -1.92 -3.10
H -0.78 0.04 -1.95
H 1.18 -2.48 -2.62
H 0.77 1.60 -0.96
C 0.11 -2.67 -2.54
C 0.26 2.84 1.47
H 0.49 2.07 3.17
H -0.96 -1.33 1.54
O 0.41 0.49 3.02
H 1.15 -0.91 -0.62
O 0.22 3.75 0.69
O 0.48 2.97 2.76
H -0.11 -3.65 -2.95
S -0.40 -2.70 -0.81
C -0.17 1.41 -0.45
H -0.84 2.22 -0.71
N 0.06 1.50 1.00
H 0.76 -1.62 1.70
C 0.11 -1.05 -0.30
C 0.19 0.40 1.81
C 0.03 -0.98 1.21
C -0.75 0.07 -0.86
H -1.77 -0.05 -0.49

c1nnc2c(n1)CCNCC2, C7H10N4:

Vibrational wavenumbers, cm⁻¹: 99, 101, 224, 251, 319, 334, 369, 436, 448, 518, 545, 608, 636, 718, 768, 823, 856, 868, 903, 966, 976, 987, 1040, 1060, 1078, 1092, 1155, 1170, 1198, 1230, 1243, 1263, 1290, 1324, 1346, 1362, 1376, 1400, 1430, 1458, 1469, 1480, 1494, 1507, 1508, 1577, 1591, 2954, 2956, 3046, 3048, 3091, 3092, 3116, 3120, 3205, 3544
Zero-point energy: 110.2 kcal/mol
Entropy at 298.15 K (vibrations below 60 cm^-1 counted as 60): 379.7 J/(mol K)
Rotational constants (GHz): 2.274, 0.950, 0.720

21
c1nnc2c(n1)CCNCC2
H -1.00 2.35 0.23
N -1.11 1.12 -1.87
N 0.35 -0.11 2.12
H 0.12 -0.41 3.06
C 0.48 -0.43 -1.05
H 1.88 -1.83 -0.37
C 0.66 -1.29 1.32
C 1.39 -0.94 0.02
H -1.73 0.65 -3.79
C -1.08 0.35 -2.97
C -0.31 1.52 0.38
N -0.36 -0.73 -3.17
H -0.23 -1.88 1.08
N 0.45 -1.13 -2.18
C -0.32 0.72 -0.89
H -1.63 0.12 1.36
H 1.32 -1.92 1.92
H 2.15 -0.20 0.26
H -1.00 1.41 2.39
H 0.68 1.92 0.56
C -0.73 0.71 1.61

CNC[P@](C)n1cncc1C[C@](C)(O)NS(=O)(=O)c1ccc[nH]1, C13H22N5O3PS:

Vibrational wavenumbers, cm⁻¹: 19, 25, 35, 48, 56, 75, 80, 88, 98, 106, 138, 143, 164, 174, 176, 193, 231, 237, 254, 266, 284, 295, 304, 308, 334, 351, 360, 374, 387, 418, 423, 474, 499, 504, 526, 576, 590, 607, 642, 646, 668, 676, 685, 711, 753, 762, 773, 796, 807, 832, 836, 850, 860, 887, 897, 899, 901, 932, 944, 956, 958, 978, 982, 995, 1051, 1094, 1109, 1119, 1131, 1137, 1140, 1145, 1147, 1181, 1184, 1203, 1219, 1250, 1260, 1263, 1282, 1286, 1304, 1315, 1323, 1352, 1358, 1405, 1413, 1418, 1430, 1456, 1457, 1464, 1466, 1470, 1472, 1473, 1483, 1496, 1498, 1502, 1504, 1507, 1524, 1570, 1593, 2959, 2982, 3037, 3053, 3058, 3066, 3080, 3124, 3127, 3127, 3140, 3151, 3153, 3243, 3252, 3253, 3263, 3279, 3511, 3519, 3646, 3752
Zero-point energy: 228.8 kcal/mol
Entropy at 298.15 K (vibrations below 60 cm^-1 counted as 60): 691.5 J/(mol K)
Rotational constants (GHz): 0.417, 0.123, 0.110

45
CNC[P@](C)n1cncc1C[C@](C)(O)NS(=O)(=O)c1ccc[nH]1
C 0.03 4.26 2.25
H -0.62 3.62 0.20
C 0.57 -0.87 -1.77
N -0.71 -1.28 -1.41
C 1.30 4.36 2.78
N -0.83 -0.60 -3.53
H -0.88 4.50 2.76
H -1.87 -4.50 1.11
H 3.96 0.39 0.33
H 2.65 -0.96 -1.40
C -2.44 -0.80 0.69
H 1.18 1.54 -1.70
C -3.62 -5.16 0.31
H 0.60 1.41 1.15
H 1.65 -1.65 -0.11
N 1.93 1.55 -1.01
H -1.72 -3.91 -1.26
P -1.16 -1.98 0.13
S 2.41 3.08 -0.71
H 1.25 -0.08 -3.71
H 2.94 -0.47 1.51
O 3.77 3.07 -0.27
H 3.05 1.29 1.55
N -2.68 -4.10 0.66
C 1.51 3.63 0.69
H -2.54 -1.33 -2.53
H -3.85 -5.75 1.19
C 0.46 -0.46 -3.07
H -3.12 -0.53 -0.11
C -1.49 -1.09 -2.52
O 0.62 0.56 0.71
H -3.16 -2.92 -0.97
O 2.00 3.82 -1.85
H -3.00 -1.29 1.49
C -2.26 -3.33 -0.50
H -4.54 -4.72 -0.05
C 1.72 -0.84 -0.83
C 0.16 3.80 0.92
H 1.64 4.68 3.75
H -1.95 0.09 1.08
C 1.83 0.47 -0.04
N 2.19 3.97 1.82
H -3.23 -5.83 -0.47
H 3.20 3.95 1.88
C 3.03 0.42 0.89

C[Si](C)(C)CSCC=O, C6H14OSSi:

Vibrational wavenumbers, cm⁻¹: 14, 50, 74, 100, 111, 144, 161, 163, 184, 188, 193, 234, 238, 280, 322, 490, 602, 665, 672, 680, 703, 709, 714, 770, 793, 812, 865, 873, 878, 884, 982, 1051, 1102, 1161, 1197, 1226, 1291, 1292, 1299, 1414, 1440, 1450, 1457, 1459, 1460, 1470, 1470, 1477, 1767, 2948, 3024, 3028, 3028, 3028, 3065, 3081, 3109, 3110, 3112, 3114, 3115, 3116, 3139
Zero-point energy: 117.3 kcal/mol
Entropy at 298.15 K (vibrations below 60 cm^-1 counted as 60): 491.3 J/(mol K)
Rotational constants (GHz): 1.891, 0.589, 0.535

23
C[Si](C)(C)CSCC=O
C -0.24 0.68 0.02
H -1.09 -2.42 -0.58
S -0.23 0.56 1.82
H -0.43 -0.54 -2.96
H -1.14 2.10 3.35
H 2.95 0.31 -0.49
C -0.04 -2.36 -0.26
H -0.01 -2.49 0.82
C -1.20 2.02 2.26
H 1.15 -1.29 -3.14
H -0.79 2.91 1.79
H -1.27 0.67 -0.34
H 1.02 0.45 -2.93
Si 0.72 -0.74 -0.77
H 2.58 -0.76 0.87
H 0.21 1.63 -0.27
C 0.60 -0.51 -2.62
O -3.10 2.29 0.84
H 3.09 -1.44 -0.68
H -3.15 1.01 2.40
H 0.49 -3.19 -0.72
C 2.50 -0.65 -0.21
C -2.60 1.77 1.81

CP(C)/C=C/C=N/CN, C6H13N2P:

Vibrational wavenumbers, cm⁻¹: 29, 69, 70, 94, 168, 198, 204, 206, 247, 250, 294, 308, 360, 413, 521, 556, 688, 723, 795, 806, 837, 884, 893, 922, 934, 968, 986, 1010, 1044, 1132, 1163, 1222, 1246, 1303, 1315, 1331, 1368, 1392, 1403, 1467, 1468, 1477, 1482, 1502, 1636, 1674, 1690, 3000, 3003, 3025, 3027, 3087, 3088, 3113, 3113, 3130, 3131, 3176, 3506, 3590
Zero-point energy: 116.8 kcal/mol
Entropy at 298.15 K (vibrations below 60 cm^-1 counted as 60): 454.1 J/(mol K)
Rotational constants (GHz): 4.512, 0.392, 0.379

22
CP(C)/C=C/C=N/CN
H -0.26 0.96 -1.45
H 3.52 0.81 0.47
H -4.43 0.52 0.31
C -3.62 1.02 0.83
H 2.37 -2.77 -0.50
C -1.45 0.38 0.27
H 4.57 -0.37 -0.33
C -0.25 0.35 -0.55
P 2.33 -0.43 -1.25
C 3.57 -0.21 0.08
H 1.69 -2.60 -2.13
H 3.42 -0.91 0.91
H -3.32 2.83 1.69
C 0.83 -0.38 -0.22
C 2.47 -2.25 -1.45
H 3.44 -2.49 -1.89
H 0.80 -0.97 0.69
H -1.43 -0.20 1.20
N -2.47 1.06 -0.07
N -4.07 2.34 1.23
H -4.30 2.87 0.41
H -3.39 0.44 1.74